Calculated conformers (gas phase, atoms numbered as in the SMILES, hydrogens last, from a machine-learned potential, ±0.1 kcal/mol):

**C=C/C=C(\C(=O)Oc1ccccc1)[N+](=O)[O-]**

conformer: shape | energy above the lowest (kcal/mol)
1: C1-C2-C3-C4 -180°; C3-C4-C5-O6 -41°; C4-C5-O7-C8 176°; C5-O7-C8-C9 -60°; C3-C4-N14-O15 151° | 0.00
2: C1-C2-C3-C4 180°; C3-C4-C5-O6 43°; C4-C5-O7-C8 -173°; C5-O7-C8-C9 83°; C3-C4-N14-O15 25° | 0.00
3: C1-C2-C3-C4 -180°; C3-C4-C5-O6 128°; C4-C5-O7-C8 176°; C5-O7-C8-C9 -63°; C3-C4-N14-O15 -22° | 1.47
4: C1-C2-C3-C4 -179°; C3-C4-C5-O6 114°; C4-C5-O7-C8 -178°; C5-O7-C8-C9 -90°; C3-C4-N14-O15 163° | 1.54
5: C1-C2-C3-C4 177°; C3-C4-C5-O6 57°; C4-C5-O7-C8 11°; C5-O7-C8-C9 -115°; C3-C4-N14-O15 -165° | 2.66

**C=C/C=C(\C(=O)S(C)(=O)=O)C(C)C**

1: C1-C2-C3-C4 -180°; C3-C4-C5-O6 34°; C4-C5-S7-C8 166°; C3-C4-C11-C12 -109° | 0.00
2: C1-C2-C3-C4 179°; C3-C4-C5-O6 -126°; C4-C5-S7-C8 158°; C3-C4-C11-C12 6° | 1.88
3: C1-C2-C3-C4 -177°; C3-C4-C5-O6 92°; C4-C5-S7-C8 -177°; C3-C4-C11-C12 -156° | 2.63
4: C1-C2-C3-C4 -50°; C3-C4-C5-O6 -60°; C4-C5-S7-C8 -167°; C3-C4-C11-C12 -2° | 4.01
5: C1-C2-C3-C4 -47°; C3-C4-C5-O6 119°; C4-C5-S7-C8 152°; C3-C4-C11-C12 -111° | 4.26

**C=C/C=C(/C(=O)S(C)(=O)=O)C(F)(F)F**

1: C1-C2-C3-C4 179°; C3-C4-C5-O6 179°; C4-C5-S7-C8 180°; C3-C4-C11-F12 120° | 0.00
2: C1-C2-C3-C4 -179°; C3-C4-C5-O6 32°; C4-C5-S7-C8 175°; C3-C4-C11-F12 -12° | 4.88
3: C1-C2-C3-C4 180°; C3-C4-C5-O6 22°; C4-C5-S7-C8 -180°; C3-C4-C11-F12 1° | 4.91
4: C1-C2-C3-C4 180°; C3-C4-C5-O6 -39°; C4-C5-S7-C8 -57°; C3-C4-C11-F12 21° | 8.68

**C=C/C=C(/C(=O)S(C)(=O)=O)[C@H]1CO1**

1: C1-C2-C3-C4 -178°; C3-C4-C5-O6 -179°; C4-C5-S7-C8 -180°; C3-C4-C11-C12 -101° | 0.00
2: C1-C2-C3-C4 -178°; C3-C4-C5-O6 0°; C4-C5-S7-C8 171°; C3-C4-C11-C12 -106° | 0.22

**C=C/C=C(\C(=O)S(C)(=O)=O)[C@H]1CO1**

1: C1-C2-C3-C4 179°; C3-C4-C5-O6 -20°; C4-C5-S7-C8 -179°; C3-C4-C11-C12 -83° | 0.00
2: C1-C2-C3-C4 177°; C3-C4-C5-O6 -113°; C4-C5-S7-C8 171°; C3-C4-C11-C12 -76° | 3.10

**C=C/C=C(\C(=O)S(C)(=O)=O)c1ccc(N)cc1**

1: C1-C2-C3-C4 -180°; C3-C4-C5-O6 -37°; C4-C5-S7-C8 -153°; C3-C4-C11-C12 -41°; C13-C14-N15-H27 -156° | 0.00
2: C1-C2-C3-C4 177°; C3-C4-C5-O6 -96°; C4-C5-S7-C8 168°; C3-C4-C11-C12 -35°; C13-C14-N15-H27 158° | 1.24
3: C1-C2-C3-C4 178°; C3-C4-C5-O6 -97°; C4-C5-S7-C8 163°; C3-C4-C11-C12 -36°; C13-C14-N15-H27 26° | 1.25
4: C1-C2-C3-C4 179°; C3-C4-C5-O6 54°; C4-C5-S7-C8 14°; C3-C4-C11-C12 30°; C13-C14-N15-H27 158° | 2.29